Distorted molecules, calculated forces (eV/Å, ±0.009) and positions (Å). Atoms in the order of the SMILES, hydrogens last

## C#CCCCc1ccc([N+](=O)[O-])cc1

Energy above the relaxed shape: 0.23 eV

25
forces, positions
C 0.04 0.03 -0.03 -2.06 -2.70 2.09
C 0.70 0.27 0.55 -1.04 -2.04 2.15
C -2.45 0.42 -5.14 0.23 -1.27 2.27
C 0.09 0.07 0.79 1.22 -1.75 1.16
C -0.18 0.13 0.19 0.71 -1.69 -0.28
C -0.05 -0.03 0.01 0.36 -0.28 -0.69
C 0.02 -0.03 0.02 -0.96 0.15 -0.70
C -0.05 0.03 -0.01 -1.29 1.45 -1.04
C 0.03 -0.01 0.00 -0.27 2.33 -1.38
N -0.01 0.02 -0.01 -0.60 3.71 -1.74
O 0.00 -0.01 0.00 0.33 4.46 -2.00
O 0.00 0.00 0.00 -1.78 4.02 -1.74
C -0.02 0.00 0.01 1.06 1.93 -1.38
C 0.05 0.02 -0.02 1.37 0.62 -1.04
H -0.01 0.01 -0.04 -2.95 -3.27 2.05
H 0.32 -0.60 0.52 -0.04 -0.22 2.01
H 1.38 -0.23 3.21 0.62 -1.33 3.19
H 0.05 -0.04 -0.07 2.12 -1.14 1.27
H 0.07 -0.04 -0.05 1.50 -2.78 1.39
H -0.02 -0.01 -0.01 -0.16 -2.33 -0.38
H 0.02 -0.01 0.06 1.49 -2.08 -0.94
H 0.00 0.00 0.00 -1.75 -0.55 -0.43
H 0.03 0.00 0.00 -2.31 1.80 -1.05
H 0.00 0.00 0.00 1.83 2.64 -1.65
H -0.02 0.00 0.01 2.40 0.30 -1.05

## O=C(O)C[C@H]1CCC=C[C@@H]1Cl

Energy above the relaxed shape: 9.45 eV

22
forces, positions
O 1.01 -9.70 8.86 -2.42 0.09 1.69
C -2.96 10.33 -9.21 -2.24 0.88 0.97
O 3.03 1.41 -2.66 -3.55 1.51 0.57
C -0.05 -4.93 3.46 -1.14 1.44 0.00
C -3.46 4.28 -14.02 0.06 0.32 0.29
C 1.21 -1.55 15.93 -0.45 -0.92 -0.63
C -3.79 6.83 7.31 0.80 -2.00 -0.19
C 5.79 -7.33 0.21 2.04 -1.42 -0.37
C -5.68 7.29 0.60 2.57 -0.31 -0.48
C 4.68 -3.76 1.56 1.24 1.05 -0.31
Cl -1.72 -1.28 -0.95 2.23 2.35 0.68
H -0.97 -0.60 1.72 -4.21 1.50 1.22
H -0.12 2.40 0.04 -0.68 2.28 0.39
H 0.31 0.74 -0.38 -1.58 1.32 -0.97
H 0.71 -2.01 10.15 0.12 0.21 1.19
H 1.21 0.61 -10.74 -0.19 -0.95 -1.50
H 0.77 1.06 -2.49 -1.29 -1.40 0.01
H -1.50 -8.12 -5.55 0.57 -2.74 -0.69
H 0.84 0.75 -1.77 0.55 -2.33 0.91
H -2.69 1.10 -0.18 3.04 -2.20 -0.35
H 4.01 1.19 -0.46 3.41 0.19 -0.61
H -0.64 1.29 -1.43 1.23 1.29 -1.32